Calculated electron affinities of radicals (gas phase, 298.15 K, ±0.019 eV)

radical: anion, electron affinity (eV)
- [C]#CCC=CCN: [C-]#CCC=CCN, 3.041
- C#CCC=CC[NH]: C#CCC=CC[NH-], 0.970